Electron affinities of radicals, computed (isolated molecules, 298.15 K, ±2 kJ/mol)

radical,anion,electron affinity (kJ/mol)
C[CH]C(=O)N(C)CN,C[CH-]C(=O)N(C)CN,147.5
CCC(=O)N(C)C[NH],CCC(=O)N(C)C[NH-],147.3
C[CH]C(=O)N(C)CN(C)C,C[CH-]C(=O)N(C)CN(C)C,141.5
C[CH]C(=O)N(C)CNC(C)=O,C[CH-]C(=O)N(C)CNC(C)=O,170.0
CCC(=O)N(C)C[N]C(C)=O,CCC(=O)N(C)C[N-]C(C)=O,303.8
[CH2]C(=O)NCN(C)C(=O)CC,[CH2-]C(=O)NCN(C)C(=O)CC,175.6
C[CH]C(=O)N(C)CS,C[CH-]C(=O)N(C)CS,164.2
CCC(=O)N(C)C[S],CCC(=O)N(C)C[S-],249.4
C[CH]C(=O)N(C)Cc1ccc(C#N)cc1,C[CH-]C(=O)N(C)Cc1ccc(C#N)cc1,181.1